## Conformers of COC(=O)C(COC(C)=O)(OC)OC (computed, gas phase, atoms numbered as in the SMILES, hydrogens last, from a machine-learned potential, ±0.1 kcal/mol)

conformer,shape,ΔE (kcal/mol)
1,C1-O2-C3-O4 -7°; O2-C3-C5-C6 -74°; C3-C5-C6-O7 -72°; C5-C6-O7-C8 92°; C6-O7-C8-C9 -176°,0.00
2,C1-O2-C3-O4 -5°; O2-C3-C5-C6 -86°; C3-C5-C6-O7 75°; C5-C6-O7-C8 -95°; C6-O7-C8-C9 176°,0.12
3,C1-O2-C3-O4 -1°; O2-C3-C5-C6 -50°; C3-C5-C6-O7 -58°; C5-C6-O7-C8 -177°; C6-O7-C8-C9 -179°,1.29
4,C1-O2-C3-O4 1°; O2-C3-C5-C6 52°; C3-C5-C6-O7 45°; C5-C6-O7-C8 -178°; C6-O7-C8-C9 178°,2.61
5,C1-O2-C3-O4 -1°; O2-C3-C5-C6 66°; C3-C5-C6-O7 171°; C5-C6-O7-C8 -170°; C6-O7-C8-C9 178°,3.39